**Calculated acidities of C=C(C)C(C)=CO (gas phase, 298.15 K, ±1.8 kJ/mol)**

ion formed: atom | deprotonation enthalpy (kJ/mol)
C=C(C)C(C)=C[O-]: O | 1447.3